## Geometry (computed, isolated molecules, Å, at the energy minimum)

26
C12H12N2
H 5.108 -0.619 -1.606
N -0.322 -0.388 -0.533
C -1.273 0.561 1.540
H -2.526 0.471 -1.591
H -4.531 2.181 3.088
C -3.498 1.372 0.099
C 3.259 -0.665 -0.556
H -4.363 1.690 -0.469
H 5.022 -1.837 -0.364
H 3.499 0.076 0.200
H -2.261 1.396 3.248
C 4.444 -1.364 -1.161
C 0.898 -0.166 -0.221
C 1.979 -0.888 -0.869
C -2.468 0.696 -0.535
C -2.314 1.218 2.182
H 1.176 0.577 0.534
C 4.105 -2.366 -2.166
N -4.456 2.359 2.100
C 3.810 -3.193 -2.991
H -5.353 2.275 1.651
H 1.703 -1.621 -1.617
H -0.426 0.215 2.118
C -1.330 0.303 0.169
C -3.436 1.640 1.468
H 3.554 -3.922 -3.719
SMILES: C#CC/C=C/C=N/c1ccc(N)cc1

12
C4H6BrCl
H -0.812 0.947 1.297
C 0.375 0.907 -0.525
H 1.620 -0.093 0.992
H -0.449 -1.471 1.322
H 1.724 -0.913 -0.583
C 1.086 -0.331 0.073
Cl -2.464 0.817 -0.330
Br -0.913 -2.101 -1.016
C -0.849 0.506 0.303
H 0.181 0.774 -1.587
H 0.797 1.890 -0.341
C -0.298 -0.931 0.395
SMILES: Cl[C@@H]1CC[C@@H]1Br

12
C4H6BrCl
H -0.531 -1.485 0.972
C 0.235 -0.645 -0.908
H -1.862 -0.934 -0.076
C -0.446 0.660 0.633
Br 1.723 1.950 -0.925
C -0.829 -0.767 0.211
Cl -0.437 1.070 2.352
C 0.899 0.443 -0.052
H -0.185 -0.224 -1.817
H 1.634 0.038 0.638
H -1.037 1.411 0.116
H 0.836 -1.517 -1.145
SMILES: Cl[C@@H]1CC[C@H]1Br